# Isomers, computed (isolated molecules, 298.15 K)

## C16H24N4O2 (±0.04 eV)

isomer: enthalpy above the lowest of these (eV)
- O[C@H]([C@H]1CC[C@@H]2N[C@@H]2O1)[C@@H](Nc1ccncn1)C1CCCC1: 0.358
- CC[C@H](N)c1cc(C=O)c(CC(=O)[C@H]2C[C@@H](N(C)C)N2)cn1: 0.589
- N[C@H]1[C@H](CC(=O)[C@H]2CCCc3ccnnc32)CCN[C@@H]1CO: 0.000

## C3H6O (±0.006 eV)

- C/C=C\O: 0.000
- C/C=C/O: 0.006

## C12H10F3N7O2 (±0.04 eV)

- CN[C@H](Oc1c(C)ccc2nnnc(C(F)(F)F)c12)c1nnno1: 3.041
- CC(=O)Nc1cc(N(C)c2nnno2)c(C#N)c(CC(F)(F)F)n1: 0.000